Computed conformers of O=C(OO)[C@@H]1C[C@@H](F)CO1 (isolated molecules, atoms numbered as in the SMILES, hydrogens last, ±0.004 eV)

conformer: shape, relative energy (eV)
1: O1-C2-O3-O4 -1°; C2-O3-O4-H11 3°; O1-C2-C5-C6 66°; hydrogen bond O4-H···O1 1.86 Å, 0.000
2: O1-C2-O3-O4 0°; C2-O3-O4-H11 1°; O1-C2-C5-C6 53°; hydrogen bond O4-H···O1 1.86 Å, 0.000
3: O1-C2-O3-O4 1°; C2-O3-O4-H11 -2°; O1-C2-C5-C6 -83°; hydrogen bond O4-H···O1 1.84 Å, 0.021